Heats of reaction, computed (isolated molecules, 298.15 K, ±1.8 to 4 kJ/mol):

| reaction | type | ΔH (kJ/mol) | Gibbs energy of reaction (kJ/mol) |
| --- | --- | --- | --- |
| BrCSCBr + ammonia, N -> NCSCBr + hydrogen bromide, Br | exchange of bromine for amino | 11 | 10 |
| BrCSCBr + hydrogen peroxide, OO -> O=S(CBr)CBr + water, O | oxidation of the sulfur atom with hydrogen peroxide | -199 | -195 |
| BrCSCBr + hydrogen chloride, Cl -> ClCSCBr + hydrogen bromide, Br | exchange of bromine for chlorine | 10 | 8 |
| BrCSCBr + chlorine, ClCl -> ClC(Br)SCBr + hydrogen chloride, Cl | chlorination of a saturated carbon | -97 | -96 |
| CN(C)C=CC(O)CC(=O)O -> CC(O)C=CN(C)C + carbon dioxide, O=C=O | loss of carbon dioxide | -25 | -71 |
| CN(C)C=CC(O)CC(=O)O + methane, C -> C=CN(C)C + CC(O)CC(=O)O | exchange of groups with methane | 12 | 4 |
| CN(C)C=CC(O)CC(=O)O + water, O -> CN(C)CC(O)C(O)CC(=O)O | addition of water to the C=C bond | -38 | 13 |
| CN(C)C=CC(O)CC(=O)O + chlorine, ClCl -> CN(C=CC(O)CC(=O)O)CCl + hydrogen chloride, Cl | chlorination of a saturated carbon | -136 | -131 |
| CC(=O)OC1=NOCC1 + water, O -> acetic acid, CC(=O)O + OC1=NOCC1 | hydrolysis of the C(=O)-O bond | -23 | -27 |
| CC(=O)OC1=NOCC1 + chlorine, ClCl -> O=C(CCl)OC1=NOCC1 + hydrogen chloride, Cl | chlorination of a saturated carbon | -91 | -88 |
| CC(=O)OC1=NOCC1 + hydrogen, [H][H] -> CC(=O)OC1CCON1 | hydrogenation of the C=N bond | -77 | -40 |
| CC(=O)OC1=NOCC1 + chlorine, ClCl -> CC(=O)OC1=NOC(Cl)C1 + hydrogen chloride, Cl | chlorination of a saturated carbon | -134 | -130 |
| CC(C)C1OC1c1ccc(F)cc1 + chlorine, ClCl -> CC(C)C1OC1(Cl)c1ccc(F)cc1 + hydrogen chloride, Cl | chlorination of a saturated carbon | -128 | -125 |
| CC(C)C1OC1c1ccc(F)cc1 + chlorine, ClCl -> CC(C)C1OC1c1ccc(F)c(Cl)c1 + hydrogen chloride, Cl | chlorination of the aromatic ring | -112 | -109 |
| CC(C)C1OC1c1ccc(F)cc1 + chlorine, ClCl -> CC(C)C1OC1c1ccc(F)cc1Cl + hydrogen chloride, Cl | chlorination of the aromatic ring | -121 | -118 |
| CC(C)C1OC1c1ccc(F)cc1 + methane, C -> CC1OC1c1ccc(F)cc1 + propane, CCC | exchange of groups with methane | 20 | 12 |
| O=C(O)N1CCC(F)CC1=O + chlorine, ClCl -> O=C(O)N1CC(Cl)C(F)CC1=O + hydrogen chloride, Cl | chlorination of a saturated carbon | -118 | -114 |
| O=C(O)N1CCC(F)CC1=O + methylamine, CN -> CNC(=O)N1CCC(F)CC1=O + water, O | condensation of the acid with methylamine | -31 | -29 |
| O=C(O)N1CCC(F)CC1=O + methanol, CO -> COC(=O)N1CCC(F)CC1=O + water, O | esterification with methanol | 13 | 15 |
| O=C(O)N1CCC(F)CC1=O + chlorine, ClCl -> O=C(O)N1C(=O)CC(F)CC1Cl + hydrogen chloride, Cl | chlorination of a saturated carbon | -118 | -115 |
| CC(=O)Oc1c(O)cccc1C(N)=O + chlorine, ClCl -> CC(=O)Oc1c(C(N)=O)ccc(Cl)c1O + hydrogen chloride, Cl | chlorination of the aromatic ring | -116 | -116 |
| CC(=O)Oc1c(O)cccc1C(N)=O + water, O -> acetic acid, CC(=O)O + NC(=O)c1cccc(O)c1O | hydrolysis of the C(=O)-O bond | -43 | -50 |
| CC(=O)Oc1c(O)cccc1C(N)=O + nitric acid, O[N+](=O)[O-] -> CC(=O)Oc1c(O)ccc([N+](=O)[O-])c1C(N)=O + water, O | nitration of the aromatic ring with nitric acid | -106 | -100 |
| CC(=O)Oc1c(O)cccc1C(N)=O + nitric acid, O[N+](=O)[O-] -> CC(=O)Oc1c(C(N)=O)ccc([N+](=O)[O-])c1O + water, O | nitration of the aromatic ring with nitric acid | -126 | -120 |
| C#Cn1c(C(=O)OC(Cl)(CC)CCN)cnc1F + hydrogen, [H][H] -> C=Cn1c(C(=O)OC(Cl)(CC)CCN)cnc1F | hydrogenation of the C#C bond to C=C | -215 | -177 |
| C#Cn1c(C(=O)OC(Cl)(CC)CCN)cnc1F + chlorine, ClCl -> C#Cn1c(F)nc(Cl)c1C(=O)OC(Cl)(CC)CCN + hydrogen chloride, Cl | chlorination of the aromatic ring | -102 | -100 |
| C#Cn1c(C(=O)OC(Cl)(CC)CCN)cnc1F -> C#Cn1c(C(=O)OC(=CC)CCN)cnc1F + hydrogen chloride, Cl | loss of hydrogen chloride | 55 | 6 |
| C#Cn1c(C(=O)OC(Cl)(CC)CCN)cnc1F + chlorine, ClCl -> C#Cn1c(C(=O)OC(Cl)(CCN)C(C)Cl)cnc1F + hydrogen chloride, Cl | chlorination of a saturated carbon | -114 | -109 |
| C=C(COC=COC)[N+](=O)[O-] + 3 hydrogen, [H][H] -> C=C(N)COC=COC + 2 water, O | reduction of the nitro group with hydrogen | -468 | -457 |
| C=C(COC=COC)[N+](=O)[O-] + hydrogen chloride, Cl -> C=C(COCC(Cl)OC)[N+](=O)[O-] | addition of hydrogen chloride to the C=C bond | -70 | -26 |
| C=C(COC=COC)[N+](=O)[O-] + methane, C -> C=C(C)[N+](=O)[O-] + COC=COC | exchange of groups with methane | 14 | 6 |
| C=C(COC=COC)[N+](=O)[O-] + water, O -> COC=COCC(CO)[N+](=O)[O-] | addition of water to the C=C bond | -42 | 5 |